## Calculated geometry (isolated molecules, Å, at the energy minimum)

20
C6H10O2S2
O -0.9943 -0.6194 -0.5379
H 1.4351 2.7367 0.2925
H 2.7715 -0.3350 2.7937
S -0.6609 2.2704 1.2028
C 1.8445 1.2902 1.8249
H -2.6575 0.5850 -0.2689
H -0.4822 -2.2897 -3.2942
H 2.1042 2.0042 2.5972
C -1.3682 -1.2388 -1.6799
O -2.5174 -1.4253 -1.9804
C 1.0334 1.8023 0.6891
H 0.2837 -0.7355 -2.9099
C -0.1712 -1.6316 -2.4911
H 1.9288 -0.7142 1.1903
C 2.2037 0.0127 1.9431
H 0.9583 1.0753 -0.1157
H -2.7349 -1.0053 0.5281
S -1.4564 0.5033 1.8054
C -2.0882 -0.1666 0.2714
H 0.5681 -2.1187 -1.8605

Structure: C=CCSSCOC(C)=O

11
C3H5BrOS
H 1.5635 0.2983 -1.6446
C 0.7876 0.3586 1.1575
H 1.0677 0.0355 2.1717
C -0.6535 -0.0141 -0.8967
S 0.6367 -0.5813 -2.0375
Br -1.8767 -0.0474 1.6920
O 1.3360 1.2830 0.6127
H -0.1714 -1.4870 0.6186
H -1.5733 -0.4914 -1.2257
H -0.7722 1.0632 -0.9717
C -0.3444 -0.4174 0.5237

Structure: O=C[C@@H](Br)CS

28
C13H10FN3O
C 0.1645 1.3498 -4.1873
O 1.3624 0.9174 2.6515
H -1.0004 -1.0999 2.2436
C 1.1538 2.1147 -3.5296
H 0.6293 -2.8375 4.0102
C -1.0348 -0.3925 -1.1258
C -0.3270 0.4443 -2.0176
C -2.4785 -0.9943 -4.4886
C 0.1963 0.3462 0.6554
C 0.8944 -1.8930 4.4838
H 0.9987 -2.0622 5.5548
N -0.7909 -0.4477 0.1632
H 1.8542 -1.5636 4.0909
C -0.1661 -0.8373 4.2133
H -1.8225 -1.0291 -1.5099
H -3.2400 -1.5963 -4.9201
C 0.4721 0.2609 2.1325
C -1.6123 -0.3081 -4.0050
C 0.9487 1.1988 -0.1123
F 1.8678 2.9297 -4.3002
N -0.3396 -0.5808 2.7981
H -1.1302 -1.1428 4.6166
N 1.4366 2.1083 -2.2734
H 1.7206 1.8025 0.3402
H 0.0239 1.4448 -5.2522
C -0.5907 0.4999 -3.4198
C 0.6940 1.2647 -1.4944
H 0.1160 0.1032 4.6823

Structure: C#Cc1cc(F)nc2cc(C(=O)NCC)ncc12

15
C8H6O
C 0.4482 0.3579 -0.3087
C 2.6475 -0.3422 -0.1954
H -1.7307 -1.6169 1.3222
H 0.6942 -1.4441 0.8224
C -0.4116 1.3285 -0.8003
C 3.4798 -1.1194 0.1884
C -1.3649 -0.7923 0.7274
C -2.2474 0.1659 0.2470
H -3.3024 0.0900 0.4657
O 1.7915 0.5354 -0.6388
H 4.2221 -1.8003 0.5177
H -0.0130 2.1410 -1.3896
C -0.0019 -0.7057 0.4532
C -1.7659 1.2259 -0.5171
H -2.4456 1.9763 -0.8939

Structure: C#COc1ccccc1 (phenoxyacetylene)